Reaction thermochemistry, calculated (gas phase, 298.15 K, from a machine-learned potential, ±2 kJ/mol):

{"reaction": "CCC(Cl)OC(=O)COC + hydrogen chloride (Cl) ⇌ CCCOC(=O)COC + chlorine (ClCl)", "type": "reverse of the chlorination of a saturated carbon", "heat_of_reaction_kj_per_mol": 128.6, "delta_g_kj_per_mol": 125.2}
{"reaction": "ethane (CC) + CCOC(=O)COC ⇌ CCCOC(=O)COC + methane (C)", "type": "reverse of the exchange of groups with methane", "heat_of_reaction_kj_per_mol": -10.8, "delta_g_kj_per_mol": -7.0}
{"reaction": "COCC(=O)OCC(C)Cl + hydrogen chloride (Cl) ⇌ CCCOC(=O)COC + chlorine (ClCl)", "type": "reverse of the chlorination of a saturated carbon", "heat_of_reaction_kj_per_mol": 127.3, "delta_g_kj_per_mol": 123.8}
{"reaction": "1-propanol (CCCO) + COCC(=O)O ⇌ CCCOC(=O)COC + water (O)", "type": "reverse of the hydrolysis of the C(=O)-O bond", "heat_of_reaction_kj_per_mol": -20.7, "delta_g_kj_per_mol": -13.5}
{"reaction": "CCC(CCOC)=NC + water (O) ⇌ CCC(=O)CCOC + methylamine (CN)", "type": "reverse of the imine formation with methylamine", "heat_of_reaction_kj_per_mol": -5.6, "delta_g_kj_per_mol": -9.6}
{"reaction": "CCC(O)(O)CCOC ⇌ CCC(=O)CCOC + water (O)", "type": "reverse of the hydration of the carbonyl group", "heat_of_reaction_kj_per_mol": 30.4, "delta_g_kj_per_mol": -21.8}
{"reaction": "CCC(=O)CC + dimethyl ether (COC) ⇌ CCC(=O)CCOC + methane (C)", "type": "reverse of the exchange of groups with methane", "heat_of_reaction_kj_per_mol": -22.9, "delta_g_kj_per_mol": -16.5}
{"reaction": "CCC(O)CCOC ⇌ CCC(=O)CCOC + hydrogen ([H][H])", "type": "reverse of the hydrogenation of the C=O bond", "heat_of_reaction_kj_per_mol": 63.5, "delta_g_kj_per_mol": 23.9}
{"reaction": "C=CC(C)=S ⇌ C#CC(C)=S + hydrogen ([H][H])", "type": "reverse of the hydrogenation of the C#C bond to C=C", "heat_of_reaction_kj_per_mol": 186.3, "delta_g_kj_per_mol": 147.6}
{"reaction": "acetylene (C#C) + CC(C)=S ⇌ C#CC(C)=S + methane (C)", "type": "reverse of the exchange of groups with methane", "heat_of_reaction_kj_per_mol": -20.3, "delta_g_kj_per_mol": -21.0}
{"reaction": "C#CC(=S)CCl + hydrogen chloride (Cl) ⇌ C#CC(C)=S + chlorine (ClCl)", "type": "reverse of the chlorination of a saturated carbon", "heat_of_reaction_kj_per_mol": 102.2, "delta_g_kj_per_mol": 100.7}
{"reaction": "O=c1ccn(Cl)c([N+](=O)[O-])c1 + water (O) ⇌ O=c1ccn(Cl)cc1 + nitric acid (O[N+](=O)[O-])", "type": "reverse of the nitration of the aromatic ring with nitric acid", "heat_of_reaction_kj_per_mol": 76.8, "delta_g_kj_per_mol": 71.9}
{"reaction": "O=c1ccn(Cl)cc1Cl + hydrogen chloride (Cl) ⇌ O=c1ccn(Cl)cc1 + chlorine (ClCl)", "type": "reverse of the chlorination of the aromatic ring", "heat_of_reaction_kj_per_mol": 110.4, "delta_g_kj_per_mol": 110.0}
{"reaction": "O=c1ccn(Cl)c(Cl)c1 + hydrogen chloride (Cl) ⇌ O=c1ccn(Cl)cc1 + chlorine (ClCl)", "type": "reverse of the chlorination of the aromatic ring", "heat_of_reaction_kj_per_mol": 103.3, "delta_g_kj_per_mol": 102.7}
{"reaction": "O=c1ccn(Cl)cc1[N+](=O)[O-] + water (O) ⇌ O=c1ccn(Cl)cc1 + nitric acid (O[N+](=O)[O-])", "type": "reverse of the nitration of the aromatic ring with nitric acid", "heat_of_reaction_kj_per_mol": 93.7, "delta_g_kj_per_mol": 89.5}
{"reaction": "O=[N+]([O-])c1ncccc1CF + water (O) ⇌ 3-fluoromethylpyridine (FCc1cccnc1) + nitric acid (O[N+](=O)[O-])", "type": "reverse of the nitration of the aromatic ring with nitric acid", "heat_of_reaction_kj_per_mol": 119.1, "delta_g_kj_per_mol": 110.7}
{"reaction": "fluoromethane (CF) + 3-methylpyridine (Cc1cccnc1) ⇌ 3-fluoromethylpyridine (FCc1cccnc1) + methane (C)", "type": "reverse of the exchange of groups with methane", "heat_of_reaction_kj_per_mol": -13.3, "delta_g_kj_per_mol": -6.6}
{"reaction": "O=[N+]([O-])c1cncc(CF)c1 + water (O) ⇌ 3-fluoromethylpyridine (FCc1cccnc1) + nitric acid (O[N+](=O)[O-])", "type": "reverse of the nitration of the aromatic ring with nitric acid", "heat_of_reaction_kj_per_mol": 116.1, "delta_g_kj_per_mol": 110.7}
{"reaction": "FCc1cnccc1Cl + hydrogen chloride (Cl) ⇌ 3-fluoromethylpyridine (FCc1cccnc1) + chlorine (ClCl)", "type": "reverse of the chlorination of the aromatic ring", "heat_of_reaction_kj_per_mol": 123.6, "delta_g_kj_per_mol": 120.5}
{"reaction": "CN(C)COCC(O)O ⇌ CN(C)COCC=O + water (O)", "type": "reverse of the hydration of the carbonyl group", "heat_of_reaction_kj_per_mol": 46.6, "delta_g_kj_per_mol": -4.4}
{"reaction": "CN(C)COCCO ⇌ CN(C)COCC=O + hydrogen ([H][H])", "type": "reverse of the hydrogenation of the C=O bond", "heat_of_reaction_kj_per_mol": 82.5, "delta_g_kj_per_mol": 48.2}
{"reaction": "CN(C)COCC=NO + water (O) ⇌ CN(C)COCC=O + hydroxylamine (NO)", "type": "reverse of the oxime formation", "heat_of_reaction_kj_per_mol": 52.4, "delta_g_kj_per_mol": 49.7}
{"reaction": "CN(C)C(Cl)OCC=O + hydrogen chloride (Cl) ⇌ CN(C)COCC=O + chlorine (ClCl)", "type": "reverse of the chlorination of a saturated carbon", "heat_of_reaction_kj_per_mol": 149.5, "delta_g_kj_per_mol": 148.1}
{"reaction": "O=CC(O)(O)B(O)O + hydrogen ([H][H]) ⇌ OCC(O)(O)B(O)O", "type": "reverse of the loss of hydrogen from the alcohol", "heat_of_reaction_kj_per_mol": -90.7, "delta_g_kj_per_mol": -51.6}
{"reaction": "CC(O)(O)B(O)O + methanol (CO) ⇌ OCC(O)(O)B(O)O + methane (C)", "type": "reverse of the exchange of groups with methane", "heat_of_reaction_kj_per_mol": -34.3, "delta_g_kj_per_mol": -23.0}
{"reaction": "OC=C(O)B(O)O + water (O) ⇌ OCC(O)(O)B(O)O", "type": "reverse of the loss of water", "heat_of_reaction_kj_per_mol": -27.8, "delta_g_kj_per_mol": 22.1}
{"reaction": "OB(O)C(O)(O)C(O)Cl + hydrogen chloride (Cl) ⇌ OCC(O)(O)B(O)O + chlorine (ClCl)", "type": "reverse of the chlorination of a saturated carbon", "heat_of_reaction_kj_per_mol": 133.6, "delta_g_kj_per_mol": 132.3}
{"reaction": "bromomethane (CBr) + CC[N+](=O)[O-] ⇌ O=[N+]([O-])CCBr + methane (C)", "type": "reverse of the exchange of groups with methane", "heat_of_reaction_kj_per_mol": -5.5, "delta_g_kj_per_mol": 0.9}
{"reaction": "O=[N+]([O-])CC(Cl)Br + hydrogen chloride (Cl) ⇌ O=[N+]([O-])CCBr + chlorine (ClCl)", "type": "reverse of the chlorination of a saturated carbon", "heat_of_reaction_kj_per_mol": 103.3, "delta_g_kj_per_mol": 101.0}
{"reaction": "bromoethane (CCBr) + nitromethane (C[N+](=O)[O-]) ⇌ O=[N+]([O-])CCBr + methane (C)", "type": "reverse of the exchange of groups with methane", "heat_of_reaction_kj_per_mol": -7.1, "delta_g_kj_per_mol": 3.9}
{"reaction": "O=[N+]([O-])C(Cl)CBr + hydrogen chloride (Cl) ⇌ O=[N+]([O-])CCBr + chlorine (ClCl)", "type": "reverse of the chlorination of a saturated carbon", "heat_of_reaction_kj_per_mol": 102.7, "delta_g_kj_per_mol": 100.2}
{"reaction": "CC(=C=O)C(C)C ⇌ C=C(C)C(C)=C=O + hydrogen ([H][H])", "type": "reverse of the hydrogenation of the C=C bond", "heat_of_reaction_kj_per_mol": 99.8, "delta_g_kj_per_mol": 64.5}
{"reaction": "CC(=C=O)C(C)(C)O ⇌ C=C(C)C(C)=C=O + water (O)", "type": "reverse of the addition of water to the C=C bond", "heat_of_reaction_kj_per_mol": 37.6, "delta_g_kj_per_mol": -9.8}
{"reaction": "CC(=C=O)C1(C)CC=CCC1 ⇌ C=C(C)C(C)=C=O + 1,3-butadiene (C=CC=C)", "type": "reverse of the Diels-Alder reaction with 1,3-butadiene", "heat_of_reaction_kj_per_mol": 143.2, "delta_g_kj_per_mol": 79.6}
{"reaction": "CC1=C(C)C(=O)CCC1 ⇌ C=C(C)C(C)=C=O + ethylene (C=C)", "type": "reverse of the Diels-Alder reaction with ethylene", "heat_of_reaction_kj_per_mol": 207.3, "delta_g_kj_per_mol": 152.4}
{"reaction": "CCC(C)OC + dimethyl ether (COC) ⇌ COCCC(C)OC + methane (C)", "type": "reverse of the exchange of groups with methane", "heat_of_reaction_kj_per_mol": -26.1, "delta_g_kj_per_mol": -19.1}
{"reaction": "COCCC(C)(Cl)OC + hydrogen chloride (Cl) ⇌ COCCC(C)OC + chlorine (ClCl)", "type": "reverse of the chlorination of a saturated carbon", "heat_of_reaction_kj_per_mol": 141.4, "delta_g_kj_per_mol": 135.7}
{"reaction": "CCCOC + CCOC ⇌ COCCC(C)OC + methane (C)", "type": "reverse of the exchange of groups with methane", "heat_of_reaction_kj_per_mol": -25.4, "delta_g_kj_per_mol": -16.5}
{"reaction": "COCCC(CCl)OC + hydrogen chloride (Cl) ⇌ COCCC(C)OC + chlorine (ClCl)", "type": "reverse of the chlorination of a saturated carbon", "heat_of_reaction_kj_per_mol": 113.5, "delta_g_kj_per_mol": 109.6}
{"reaction": "CNC1CC(Cl)CC1N + hydrogen chloride (Cl) ⇌ CNC1CCCC1N + chlorine (ClCl)", "type": "reverse of the chlorination of a saturated carbon", "heat_of_reaction_kj_per_mol": 128.6, "delta_g_kj_per_mol": 125.1}
{"reaction": "CNC1CCCC1(N)Cl + hydrogen chloride (Cl) ⇌ CNC1CCCC1N + chlorine (ClCl)", "type": "reverse of the chlorination of a saturated carbon", "heat_of_reaction_kj_per_mol": 158.1, "delta_g_kj_per_mol": 152.0}
{"reaction": "CS(=O)(=O)OC(O)CCl + hydrogen chloride (Cl) ⇌ CC(O)OS(C)(=O)=O + chlorine (ClCl)", "type": "reverse of the chlorination of a saturated carbon", "heat_of_reaction_kj_per_mol": 103.7, "delta_g_kj_per_mol": 101.5}
{"reaction": "CC(=O)OS(C)(=O)=O + hydrogen ([H][H]) ⇌ CC(O)OS(C)(=O)=O", "type": "reverse of the loss of hydrogen from the alcohol", "heat_of_reaction_kj_per_mol": -50.6, "delta_g_kj_per_mol": -11.7}
{"reaction": "CC(O)O + CS(=O)(=O)O ⇌ CC(O)OS(C)(=O)=O + water (O)", "type": "reverse of the hydrolysis of the sulfonate or sulfate", "heat_of_reaction_kj_per_mol": -17.7, "delta_g_kj_per_mol": -10.5}
{"reaction": "CC(O)OS(=O)(=O)CCl + hydrogen chloride (Cl) ⇌ CC(O)OS(C)(=O)=O + chlorine (ClCl)", "type": "reverse of the chlorination of a saturated carbon", "heat_of_reaction_kj_per_mol": 93.8, "delta_g_kj_per_mol": 91.1}